**Geometry (computed, isolated molecules, Å, at the energy minimum)**

CN(C)[C@]1(C(F)(F)F)C[C@@H](S)CC[C@H]1NN, C9H18F3N3S

Rotational constants (GHz): 0.593, 0.390, 0.329

34
CN(C)[C@]1(C(F)(F)F)C[C@@H](S)CC[C@H]1NN C9H18F3N3S
H -0.504 1.462 -2.045
C -0.537 -0.728 2.349
C 0.041 1.788 -1.158
C -1.477 -1.210 -0.736
H -2.543 2.615 1.776
H -0.562 0.352 2.440
F -2.446 -1.425 0.154
C 2.027 0.263 -0.928
H -2.409 1.298 -0.294
H 3.883 -1.214 -1.175
H 1.793 1.809 -2.421
C -0.425 0.985 0.056
N 0.174 -1.154 1.145
H 0.548 -0.657 -2.175
F -1.194 -2.402 -1.285
H 2.090 2.414 -0.802
C 1.553 1.653 -1.367
H 0.223 1.262 0.887
H 0.830 -2.895 2.056
H 2.282 0.272 0.130
H 1.315 -1.766 -1.068
H -1.565 -1.098 2.396
H -0.708 -3.103 1.209
H -1.942 3.342 0.443
N -1.776 1.314 0.497
H 0.804 -2.991 0.300
C -0.219 -0.549 -0.133
H -0.212 2.836 -0.993
H 0.012 -1.127 3.201
C 0.271 -2.610 1.165
S 3.539 -0.117 -1.859
N -1.778 2.602 1.117
C 0.925 -0.757 -1.155
F -2.010 -0.464 -1.727

C=C/C=C(/OC)C(=O)C(C)C, C9H14O2

Rotational constants (GHz): 1.428, 0.766, 0.563

25
C=C/C=C(/OC)C(=O)C(C)C C9H14O2
H 1.453 2.412 -2.170
C -0.112 0.851 -0.511
H -0.161 2.288 -2.853
C -1.376 -2.532 0.193
H -0.037 1.745 2.114
H -1.550 -3.262 -0.591
H -0.175 -0.174 -2.362
C -0.573 0.738 3.881
C 1.815 -0.275 -1.586
O -0.923 -1.362 -0.459
H -2.305 -2.345 0.734
H -0.623 -2.908 0.888
C 0.762 1.740 -2.677
C 0.516 0.494 -1.845
H -1.099 -1.162 2.163
H 2.269 -0.565 -2.533
H 1.640 -1.175 -1.001
H 1.191 1.463 -3.640
C -0.626 -0.286 0.324
C -0.412 0.834 2.553
C -0.744 -0.267 1.669
H -0.322 1.559 4.535
H 2.527 0.355 -1.051
O -0.167 1.996 -0.113
H -0.966 -0.162 4.336

CCc1nccnc1COc1[nH]nc2c1NCN2C(=O)O, C12H14N6O3

Rotational constants (GHz): 0.692, 0.171, 0.158

35
CCc1nccnc1COc1[nH]nc2c1NCN2C(=O)O C12H14N6O3
C 0.728 1.129 -1.330
C -3.313 -3.747 0.080
N 1.754 2.209 2.127
O -2.541 -4.782 0.451
H -2.203 0.251 -0.281
O 1.249 -0.202 -1.468
N -0.135 -3.250 -0.311
H 1.789 -2.699 -0.791
C 0.665 1.543 0.116
H 1.412 1.756 -1.895
C 3.196 1.829 0.230
O -4.523 -3.779 0.033
N 0.854 -2.363 -0.665
H -3.623 -1.763 -1.816
N -2.178 -0.449 -1.014
H -3.153 -5.500 0.647
C -0.979 -1.205 -0.908
H 3.578 3.927 0.583
H -0.267 1.188 -1.768
C -0.604 1.941 1.961
C 0.541 2.255 2.677
H 3.892 1.490 0.996
N -2.579 -2.648 -0.222
H -1.581 1.975 2.422
H 3.235 1.116 -0.592
H 4.605 3.214 -0.665
C 0.379 -1.149 -1.063
C -3.229 -1.465 -0.844
C 1.827 1.846 0.844
H -4.043 -1.105 -0.223
C 3.600 3.224 -0.248
H 0.484 2.546 3.717
C -1.208 -2.504 -0.443
N -0.546 1.585 0.677
H 2.918 3.590 -1.017

O=C(O)c1cnc(Cl)nc1, C5H3ClN2O2

Rotational constants (GHz): 4.068, 0.585, 0.511

13
O=C(O)c1cnc(Cl)nc1 C5H3ClN2O2
Cl 0.578 1.203 3.790
N 0.958 -0.372 1.773
C -0.715 1.098 0.203
C 0.742 -0.742 0.511
H -1.382 1.697 -0.402
H 1.257 -1.629 0.168
H 0.050 -1.694 -3.021
C 0.312 0.718 2.163
C -0.372 -0.410 -1.736
C -0.102 -0.030 -0.333
N -0.514 1.485 1.460
O -1.094 0.203 -2.478
O 0.284 -1.528 -2.099

O=Cc1nc(S)cc(-c2ccccc2)n1, C11H8N2OS

Rotational constants (GHz): 0.882, 0.321, 0.238

23
O=Cc1nc(S)cc(-c2ccccc2)n1 C11H8N2OS
C -3.378 0.634 1.784
H 1.821 0.192 1.501
S 1.095 0.914 4.179
O -4.000 0.892 2.781
C 0.121 0.647 2.748
H 2.436 0.636 -0.537
H 1.906 -1.179 -4.370
H 3.329 0.023 -2.741
H -3.861 0.443 0.813
C 0.496 -0.232 -0.890
C -0.057 0.115 0.435
C -0.308 -0.893 -1.820
C -1.880 0.534 1.729
C 0.201 -1.238 -3.065
C 1.811 0.093 -1.232
C 1.513 -0.915 -3.398
N -1.200 0.766 2.852
N -1.396 0.219 0.535
C 0.749 0.312 1.548
H -0.426 -1.757 -3.775
C 2.315 -0.244 -2.481
H -1.327 -1.130 -1.554
H 0.039 1.167 4.959